Calculated conformers (isolated molecules, atoms numbered as in the SMILES, hydrogens last, machine-learned potential, ±0.4 kJ/mol):

**CC(=O)[C@H]1C[C@@H]2c3oncc3C[C@H]([Si](C)(C)C[N+](=O)[O-])[C@@H]12**

conformer	shape	ΔE (kJ/mol)
1	C1-C2-C4-C5 85°; C12-C13-Si14-C15 -76°; C13-Si14-C17-N18 108°; Si14-C17-N18-O19 93°	0.00
2	C1-C2-C4-C5 89°; C12-C13-Si14-C15 52°; C13-Si14-C17-N18 -92°; Si14-C17-N18-O19 -95°	5.92
3	C1-C2-C4-C5 84°; C12-C13-Si14-C15 -72°; C13-Si14-C17-N18 -174°; Si14-C17-N18-O19 90°	10.11
4	C1-C2-C4-C5 88°; C12-C13-Si14-C15 -65°; C13-Si14-C17-N18 60°; Si14-C17-N18-O19 -88°	12.42
5	C1-C2-C4-C5 47°; C12-C13-Si14-C15 -126°; C13-Si14-C17-N18 -76°; Si14-C17-N18-O19 69°	12.75

**CC(=O)[C@H]1CC[C@H](C#N)[C@](CN)(C(=O)O)C1**

conformer	shape	ΔE (kJ/mol)
1	C1-C2-C4-C5 83°; C7-C10-C11-N12 174°; C10-C11-N12-H28 160°; C7-C10-C13-O14 -19°; C10-C13-O15-H30 -9°; C2 on C4 equatorial; C8 on C7 equatorial; C11 on C10 equatorial; C13 on C10 axial; hydrogen bond O15-H···N12 1.75 Å	0.00
2	C1-C2-C4-C5 175°; C7-C10-C11-N12 -70°; C10-C11-N12-H28 -160°; C7-C10-C13-O14 -91°; C10-C13-O15-H30 7°; C2 on C4 equatorial; C8 on C7 equatorial; C11 on C10 equatorial; C13 on C10 axial; hydrogen bond O15-H···N12 1.70 Å	7.57
3	C1-C2-C4-C5 178°; C7-C10-C11-N12 52°; C10-C11-N12-H28 145°; C7-C10-C13-O14 -154°; C10-C13-O15-H30 176°; C2 on C4 equatorial; C8 on C7 equatorial; C11 on C10 equatorial; C13 on C10 axial	10.10
4	C1-C2-C4-C5 60°; C7-C10-C11-N12 -178°; C10-C11-N12-H28 -81°; C7-C10-C13-O14 -111°; C10-C13-O15-H30 180°; C2 on C4 equatorial; C8 on C7 equatorial; C11 on C10 equatorial; C13 on C10 axial	11.94
5	C1-C2-C4-C5 -42°; C7-C10-C11-N12 52°; C10-C11-N12-H28 146°; C7-C10-C13-O14 -1°; C10-C13-O15-H30 180°; C2 on C4 equatorial; C8 on C7 equatorial; C11 on C10 equatorial; C13 on C10 axial	13.29

**CC(=O)[C@H]1CC[C@@H](C#N)[C@](CN)(C(=O)O)C1**

conformer	shape	ΔE (kJ/mol)
1	C1-C2-C4-C5 40°; C7-C10-C11-N12 178°; C10-C11-N12-H28 159°; C7-C10-C13-O14 -22°; C10-C13-O15-H30 -6°; C2 on C4 axial; C8 on C7 equatorial; C11 on C10 axial; C13 on C10 equatorial; hydrogen bond N12-H···O3 2.08 Å; hydrogen bond O15-H···N12 1.71 Å	0.00
2	C1-C2-C4-C5 153°; C7-C10-C11-N12 -52°; C10-C11-N12-H28 -155°; C7-C10-C13-O14 -112°; C10-C13-O15-H30 13°; C2 on C4 equatorial; C8 on C7 axial; C11 on C10 equatorial; C13 on C10 axial; hydrogen bond O15-H···N12 1.78 Å	0.77
3	C1-C2-C4-C5 57°; C7-C10-C11-N12 176°; C10-C11-N12-H28 -84°; C7-C10-C13-O14 -8°; C10-C13-O15-H30 -14°; C2 on C4 equatorial; C8 on C7 axial; C11 on C10 equatorial; C13 on C10 axial; hydrogen bond O15-H···N12 1.75 Å	0.79
4	C1-C2-C4-C5 -33°; C7-C10-C11-N12 176°; C10-C11-N12-H28 -85°; C7-C10-C13-O14 -6°; C10-C13-O15-H30 -14°; C2 on C4 equatorial; C8 on C7 axial; C11 on C10 equatorial; C13 on C10 axial; hydrogen bond O15-H···N12 1.77 Å	9.30

**CC(=O)[C@H]1CC[C@@H](C#N)[C@@](CN)(C(=O)O)C1**

conformer	shape	ΔE (kJ/mol)
1	C1-C2-C4-C5 -81°; C7-C10-C11-N12 45°; C10-C11-N12-H28 63°; C7-C10-C13-O14 -46°; C10-C13-O15-H30 178°; C2 on C4 equatorial; C8 on C7 axial; C11 on C10 axial; C13 on C10 equatorial	0.00
2	C1-C2-C4-C5 -177°; C7-C10-C11-N12 171°; C10-C11-N12-H28 159°; C7-C10-C13-O14 -74°; C10-C13-O15-H30 -177°; C2 on C4 equatorial; C8 on C7 axial; C11 on C10 axial; C13 on C10 equatorial	0.97
3	C1-C2-C4-C5 33°; C7-C10-C11-N12 -56°; C10-C11-N12-H28 -109°; C7-C10-C13-O14 16°; C10-C13-O15-H30 -174°; C2 on C4 axial; C8 on C7 equatorial; C11 on C10 equatorial; C13 on C10 axial	1.35
4	C1-C2-C4-C5 -179°; C7-C10-C11-N12 71°; C10-C11-N12-H28 -77°; C7-C10-C13-O14 88°; C10-C13-O15-H30 -4°; C2 on C4 axial; C8 on C7 equatorial; C11 on C10 equatorial; C13 on C10 axial; hydrogen bond O15-H···N12 1.69 Å	2.49
5	C1-C2-C4-C5 -82°; C7-C10-C11-N12 51°; C10-C11-N12-H28 -74°; C7-C10-C13-O14 -36°; C10-C13-O15-H30 177°; C2 on C4 equatorial; C8 on C7 axial; C11 on C10 axial; C13 on C10 equatorial	4.15

**CC(=O)[C@H]1CC[C@H](C(=O)[C@H]2CCC[C@H]2C(C)=O)C1**

conformer	shape	ΔE (kJ/mol)
1	C1-C2-C4-C5 -180°; C6-C7-C8-O9 -102°; C7-C8-C10-C11 87°; C13-C14-C15-C16 -19°	0.00
2	C1-C2-C4-C5 161°; C6-C7-C8-O9 -40°; C7-C8-C10-C11 29°; C13-C14-C15-C16 -94°	0.46
3	C1-C2-C4-C5 90°; C6-C7-C8-O9 -22°; C7-C8-C10-C11 32°; C13-C14-C15-C16 -106°	0.69
4	C1-C2-C4-C5 165°; C6-C7-C8-O9 -29°; C7-C8-C10-C11 33°; C13-C14-C15-C16 -96°	1.53
5	C1-C2-C4-C5 78°; C6-C7-C8-O9 -32°; C7-C8-C10-C11 161°; C13-C14-C15-C16 -154°	1.54

**CC(=O)[C@H]1CC[C@H](C(=O)[C@@H]2CCC[C@H]2C(C)=O)C1**

conformer	shape	ΔE (kJ/mol)
1	C1-C2-C4-C5 168°; C6-C7-C8-O9 -110°; C7-C8-C10-C11 -109°; C13-C14-C15-C16 -51°	0.00
2	C1-C2-C4-C5 78°; C6-C7-C8-O9 -21°; C7-C8-C10-C11 -84°; C13-C14-C15-C16 -53°	2.10
3	C1-C2-C4-C5 66°; C6-C7-C8-O9 -103°; C7-C8-C10-C11 -175°; C13-C14-C15-C16 -68°	2.94
4	C1-C2-C4-C5 71°; C6-C7-C8-O9 -91°; C7-C8-C10-C11 -167°; C13-C14-C15-C16 -61°	3.73
5	C1-C2-C4-C5 89°; C6-C7-C8-O9 -56°; C7-C8-C10-C11 180°; C13-C14-C15-C16 -59°	4.58